Calculated bond lengths and angles (isolated molecules, atoms numbered as in the SMILES, hydrogens last):

CC[C@H]1CC[C@@H](C2CC2)CC1:

bond: length (Å)
C1-C2: 1.523
C2-C3: 1.526
C3-C4: 1.528
C4-C5: 1.527
C5-C6: 1.530
C6-C7: 1.511
C7-C8: 1.501
C8-C9: 1.507
C6-C10: 1.530
C10-C11: 1.525
C11-C3: 1.528
C9-C7: 1.501
C1-H12: 1.089
C1-H13: 1.091
C1-H14: 1.089
C2-H15: 1.094
C2-H16: 1.093
C3-H17: 1.098
C4-H18: 1.091
C4-H19: 1.095
C5-H20: 1.092
C5-H21: 1.094
C6-H22: 1.095
C7-H23: 1.082
C8-H24: 1.081
C8-H25: 1.079
C9-H26: 1.081
C9-H27: 1.079
C10-H28: 1.092
C10-H29: 1.094
C11-H30: 1.092
C11-H31: 1.095

angle: value (degrees)
C1-C2-C3: 114.4
C2-C3-C4: 112.5
C2-C3-C11: 110.6
C4-C3-C11: 109.9
C3-C4-C5: 111.9
C4-C5-C6: 112.4
C5-C6-C7: 111.9
C5-C6-C10: 109.8
C7-C6-C10: 112.0
C6-C7-C8: 118.9
C6-C7-C9: 118.9
C8-C7-C9: 60.3
C7-C8-C9: 59.9
C8-C9-C7: 59.9

CC[C@H]1CC[C@@H](CCl)CC1:

bond: length (Å)
C1-C2: 1.523
C2-C3: 1.530
C3-C4: 1.531
C4-C5: 1.526
C5-C6: 1.525
C6-C7: 1.515
C7-Cl8: 1.791
C6-C9: 1.529
C9-C10: 1.527
C10-C3: 1.531
C1-H11: 1.091
C1-H12: 1.089
C1-H13: 1.089
C2-H14: 1.092
C2-H15: 1.093
C3-H16: 1.095
C4-H17: 1.094
C4-H18: 1.090
C5-H19: 1.090
C5-H20: 1.095
C6-H21: 1.096
C7-H22: 1.088
C7-H23: 1.087
C9-H24: 1.092
C9-H25: 1.094
C10-H26: 1.092
C10-H27: 1.094

angle: value (degrees)
C1-C2-C3: 113.8
C2-C3-C4: 113.4
C2-C3-C10: 111.6
C4-C3-C10: 109.1
C3-C4-C5: 112.5
C4-C5-C6: 111.1
C5-C6-C7: 112.5
C5-C6-C9: 110.4
C7-C6-C9: 109.2
C6-C7-Cl8: 112.4
C6-C9-C10: 111.3
C9-C10-C3: 112.6

CC[C@H]1CC[C@@H](COC)CC1:

bond: length (Å)
C1-C2: 1.523
C2-C3: 1.526
C3-C4: 1.527
C4-C5: 1.525
C5-C6: 1.529
C6-C7: 1.518
C7-O8: 1.412
O8-C9: 1.407
C6-C10: 1.529
C10-C11: 1.528
C11-C3: 1.528
C1-H12: 1.091
C1-H13: 1.089
C1-H14: 1.089
C2-H15: 1.093
C2-H16: 1.095
C3-H17: 1.098
C4-H18: 1.095
C4-H19: 1.092
C5-H20: 1.094
C5-H21: 1.090
C6-H22: 1.093
C7-H23: 1.097
C7-H24: 1.098
C9-H25: 1.086
C9-H26: 1.095
C9-H27: 1.095
C10-H28: 1.093
C10-H29: 1.093
C11-H30: 1.091
C11-H31: 1.095

angle: value (degrees)
C1-C2-C3: 114.4
C2-C3-C4: 110.7
C2-C3-C11: 112.4
C4-C3-C11: 109.9
C3-C4-C5: 112.3
C4-C5-C6: 112.3
C5-C6-C7: 112.3
C5-C6-C10: 110.1
C7-C6-C10: 111.0
C6-C7-O8: 109.0
C7-O8-C9: 111.5
C6-C10-C11: 113.0
C10-C11-C3: 111.8

CC[C@H]1CC[C@@H](Oc2ccccc2)CC1:

bond: length (Å)
C1-C2: 1.523
C2-C3: 1.525
C3-C4: 1.527
C4-C5: 1.526
C5-C6: 1.524
C6-O7: 1.431
O7-C8: 1.360
C8:C9: 1.397
C9:C10: 1.384
C10:C11: 1.394
C11:C12: 1.386
C12:C13: 1.395
C6-C14: 1.519
C14-C15: 1.524
C15-C3: 1.527
C13:C8: 1.393
C1-H16: 1.089
C1-H17: 1.091
C1-H18: 1.089
C2-H19: 1.093
C2-H20: 1.094
C3-H21: 1.099
C4-H22: 1.094
C4-H23: 1.090
C5-H24: 1.094
C5-H25: 1.090
C6-H26: 1.093
C9-H27: 1.081
C10-H28: 1.081
C11-H29: 1.080
C12-H30: 1.081
C13-H31: 1.079
C14-H32: 1.090
C14-H33: 1.093
C15-H34: 1.092
C15-H35: 1.093

angle: value (degrees)
C1-C2-C3: 114.3
C2-C3-C4: 112.6
C2-C3-C15: 110.7
C4-C3-C15: 109.4
C3-C4-C5: 111.9
C4-C5-C6: 111.8
C5-C6-O7: 110.9
C5-C6-C14: 111.0
O7-C6-C14: 105.9
C6-O7-C8: 119.1
O7-C8-C9: 115.2
O7-C8-C13: 125.2
C9-C8-C13: 119.7
C8-C9-C10: 120.2

CC[C@H]1CC[C@H](Oc2ccccc2)CC1:

bond: length (Å)
C1-C2: 1.523
C2-C3: 1.526
C3-C4: 1.528
C4-C5: 1.526
C5-C6: 1.520
C6-O7: 1.426
O7-C8: 1.360
C8:C9: 1.397
C9:C10: 1.385
C10:C11: 1.394
C11:C12: 1.386
C12:C13: 1.394
C6-C14: 1.515
C14-C15: 1.525
C15-C3: 1.527
C13:C8: 1.393
C1-H16: 1.091
C1-H17: 1.089
C1-H18: 1.089
C2-H19: 1.094
C2-H20: 1.093
C3-H21: 1.098
C4-H22: 1.096
C4-H23: 1.090
C5-H24: 1.090
C5-H25: 1.093
C6-H26: 1.096
C9-H27: 1.081
C10-H28: 1.081
C11-H29: 1.080
C12-H30: 1.081
C13-H31: 1.079
C14-H32: 1.090
C14-H33: 1.093
C15-H34: 1.092
C15-H35: 1.096

angle: value (degrees)
C1-C2-C3: 114.2
C2-C3-C4: 112.4
C2-C3-C15: 110.7
C4-C3-C15: 109.8
C3-C4-C5: 111.9
C4-C5-C6: 110.7
C5-C6-O7: 111.5
C5-C6-C14: 110.5
O7-C6-C14: 106.7
C6-O7-C8: 118.9
O7-C8-C9: 115.3
O7-C8-C13: 125.1
C9-C8-C13: 119.6
C8-C9-C10: 120.2